Computed conformers (isolated molecules, atoms numbered as in the SMILES, hydrogens last, ±0.004 eV):

C=C[C@@H]1CC[C@@H](C(F)F)C[C@@H]1NC(C)=O

conformer: shape | relative energy (eV)
- 1: C1-C2-C3-C4 2°; C5-C6-C7-F8 58°; C10-C11-N12-C13 74°; C11-N12-C13-C14 173°; C2 on C3 equatorial; C7 on C6 equatorial; N12 on C11 axial | 0.000
- 2: C1-C2-C3-C4 0°; C5-C6-C7-F8 -59°; C10-C11-N12-C13 77°; C11-N12-C13-C14 174°; C2 on C3 equatorial; C7 on C6 equatorial; N12 on C11 axial | 0.022
- 3: C1-C2-C3-C4 -119°; C5-C6-C7-F8 59°; C10-C11-N12-C13 79°; C11-N12-C13-C14 178°; C2 on C3 equatorial; C7 on C6 equatorial; N12 on C11 axial | 0.061
- 4: C1-C2-C3-C4 -119°; C5-C6-C7-F8 -60°; C10-C11-N12-C13 76°; C11-N12-C13-C14 -179°; C2 on C3 equatorial; C7 on C6 equatorial; N12 on C11 axial | 0.062
- 5: C1-C2-C3-C4 -126°; C5-C6-C7-F8 -55°; C10-C11-N12-C13 85°; C11-N12-C13-C14 179°; C2 on C3 axial; C7 on C6 axial; N12 on C11 equatorial | 0.092

C=C[C@]1(Nc2nnc(O)c(N)c2Br)C[C@@](B(O)O)(C(=O)OC)C1

- 1: C1-C2-C3-N4 -9°; C2-C3-N4-C5 -79°; C3-N4-C5-N6 11°; N7-C8-O9-H28 0°; C8-C10-N11-H29 17°; hydrogen bond O18-H···O20 1.96 Å | 0.000
- 2: C1-C2-C3-N4 10°; C2-C3-N4-C5 78°; C3-N4-C5-N6 -11°; N7-C8-O9-H28 0°; C8-C10-N11-H29 17°; hydrogen bond O18-H···O20 1.94 Å | 0.002
- 3: C1-C2-C3-N4 112°; C2-C3-N4-C5 64°; C3-N4-C5-N6 11°; N7-C8-O9-H28 0°; C8-C10-N11-H29 -17° | 0.146
- 4: C1-C2-C3-N4 99°; C2-C3-N4-C5 -67°; C3-N4-C5-N6 -18°; N7-C8-O9-H28 0°; C8-C10-N11-H29 17° | 0.203
- 5: C1-C2-C3-N4 6°; C2-C3-N4-C5 69°; C3-N4-C5-N6 12°; N7-C8-O9-H28 0°; C8-C10-N11-H29 -18° | 0.353

C=C[C@]1(Nc2nnc(O)c(N)c2Br)C[C@](B(O)O)(C(=O)OC)C1

- 1: C1-C2-C3-N4 111°; C2-C3-N4-C5 60°; C3-N4-C5-N6 16°; N7-C8-O9-H28 0°; C8-C10-N11-H29 164°; hydrogen bond O17-H···O20 1.86 Å | 0.000
- 2: C1-C2-C3-N4 -115°; C2-C3-N4-C5 -64°; C3-N4-C5-N6 -6°; N7-C8-O9-H28 0°; C8-C10-N11-H29 162° | 0.242
- 3: C1-C2-C3-N4 170°; C2-C3-N4-C5 -72°; C3-N4-C5-N6 13°; N7-C8-O9-H28 0°; C8-C10-N11-H29 -18°; hydrogen bond N4-H···O17 2.27 Å | 0.268
- 4: C1-C2-C3-N4 -12°; C2-C3-N4-C5 -66°; C3-N4-C5-N6 -18°; N7-C8-O9-H28 0°; C8-C10-N11-H29 18° | 0.278
- 5: C1-C2-C3-N4 110°; C2-C3-N4-C5 178°; C3-N4-C5-N6 -6°; N7-C8-O9-H28 -1°; C8-C10-N11-H29 -17° | 0.506

C#C[C@@H]1CCC[C@@H]1C(=O)OC

- 1: C6-C7-C8-O9 -1°; C7-C8-O10-C11 178° | 0.000
- 2: C6-C7-C8-O9 -35°; C7-C8-O10-C11 176° | 0.010
- 3: C6-C7-C8-O9 126°; C7-C8-O10-C11 -175° | 0.038
- 4: C6-C7-C8-O9 177°; C7-C8-O10-C11 -177° | 0.050
- 5: C6-C7-C8-O9 -165°; C7-C8-O10-C11 178° | 0.052

C=C[C@@H]1OCC[C@@]2(CN)[C@H]1C[C@@H]([N+](=O)[O-])[C@@H]2OCn1nnnc1Cl

- 1: C1-C2-C3-O4 4°; C6-C7-C8-N9 -168°; C7-C8-N9-H35 -159°; C11-C12-N13-O14 33°; C12-C16-O17-C18 75°; C2 on C3 equatorial; C8 on C7 axial; C16 on C7 equatorial; C11 on C10 equatorial | 0.000
- 2: C1-C2-C3-O4 -128°; C6-C7-C8-N9 -170°; C7-C8-N9-H35 -159°; C11-C12-N13-O14 -105°; C12-C16-O17-C18 153°; C2 on C3 equatorial; C8 on C7 axial; C16 on C7 equatorial; C11 on C10 equatorial | 0.055
- 3: C1-C2-C3-O4 127°; C6-C7-C8-N9 -176°; C7-C8-N9-H35 88°; C11-C12-N13-O14 46°; C12-C16-O17-C18 129° | 0.057
- 4: C1-C2-C3-O4 -128°; C6-C7-C8-N9 62°; C7-C8-N9-H35 -161°; C11-C12-N13-O14 14°; C12-C16-O17-C18 114°; C2 on C3 equatorial; C8 on C7 axial; C16 on C7 equatorial; C11 on C10 equatorial | 0.074
- 5: C1-C2-C3-O4 6°; C6-C7-C8-N9 -46°; C7-C8-N9-H35 -157°; C11-C12-N13-O14 75°; C12-C16-O17-C18 164°; C2 on C3 equatorial; C8 on C7 axial; C16 on C7 equatorial; C11 on C10 equatorial | 0.075

C=C[C@@H]1OCC[C@@]2(CN)[C@H]1C[C@H]([N+](=O)[O-])[C@@H]2OCn1nnnc1Cl

- 1: C1-C2-C3-O4 -130°; C6-C7-C8-N9 -43°; C7-C8-N9-H35 87°; C11-C12-N13-O14 -30°; C12-C16-O17-C18 124°; C2 on C3 equatorial; C8 on C7 axial; C16 on C7 equatorial; C11 on C10 equatorial | 0.000
- 2: C1-C2-C3-O4 -130°; C6-C7-C8-N9 -53°; C7-C8-N9-H35 -98°; C11-C12-N13-O14 -35°; C12-C16-O17-C18 159°; C2 on C3 equatorial; C8 on C7 axial; C16 on C7 equatorial; C11 on C10 equatorial | 0.086
- 3: C1-C2-C3-O4 6°; C6-C7-C8-N9 -59°; C7-C8-N9-H35 -93°; C11-C12-N13-O14 -40°; C12-C16-O17-C18 155°; C2 on C3 equatorial; C8 on C7 axial; C16 on C7 equatorial; C11 on C10 equatorial | 0.103
- 4: C1-C2-C3-O4 -125°; C6-C7-C8-N9 -65°; C7-C8-N9-H35 -91°; C11-C12-N13-O14 142°; C12-C16-O17-C18 162° | 0.108
- 5: C1-C2-C3-O4 5°; C6-C7-C8-N9 69°; C7-C8-N9-H35 160°; C11-C12-N13-O14 153°; C12-C16-O17-C18 110°; C2 on C3 equatorial; C8 on C7 axial; C16 on C7 equatorial; C11 on C10 equatorial | 0.137